Relaxed molecules, calculated positions (Å). Atoms in the order of the SMILES, hydrogens last

C1: at (1.895, 1.181, -0.331)
O2: at (0.590, 0.857, 0.090)
C3: at (0.452, -0.534, 0.320)
C4: at (-0.934, -0.818, 0.858)
B5: at (-2.178, -0.552, -0.061)
S6: at (-2.175, 0.330, -1.601)
H7: at (1.930, 2.255, -0.489)
H8: at (2.150, 0.669, -1.264)
H9: at (2.631, 0.905, 0.429)
H10: at (1.219, -0.858, 1.033)
H11: at (0.623, -1.079, -0.618)
H12: at (-0.977, -1.866, 1.171)
H13: at (-1.083, -0.248, 1.782)
H14: at (-3.248, -0.970, 0.254)
H15: at (-0.896, 0.728, -1.576)

Bonds of each atom but hydrogen, with their lengths:
C1: O2 1.409, H7 1.086, H8 1.094, H9 1.093
O2: C1 1.409, C3 1.417
C3: O2 1.417, C4 1.514, H10 1.096, H11 1.098
C4: C3 1.514, B5 1.569, H12 1.095, H13 1.096
B5: C4 1.569, S6 1.775, H14 1.191
S6: B5 1.775, H15 1.340

SMILES: COCCBS


C1: at (1.516, -2.810, 1.426)
C2: at (1.116, -1.552, 1.608)
C3: at (0.292, -0.732, 0.651)
C4: at (1.070, 0.548, 0.318)
C5: at (0.241, 1.602, -0.421)
C6: at (-0.831, 2.182, 0.456)
C7: at (-2.116, 2.252, 0.123)
C8: at (1.145, 2.709, -0.924)
F9: at (2.099, 2.237, -1.738)
F10: at (1.767, 3.345, 0.080)
F11: at (0.467, 3.631, -1.614)
C12: at (-0.098, -1.485, -0.594)
C13: at (-1.175, -2.527, -0.525)
C14: at (-1.434, -1.234, -1.243)
H15: at (1.249, -3.368, 0.541)
H16: at (2.120, -3.310, 2.169)
H17: at (1.410, -1.038, 2.519)
H18: at (-0.628, -0.441, 1.173)
H19: at (1.451, 0.991, 1.242)
H20: at (1.940, 0.277, -0.282)
H21: at (-0.210, 1.168, -1.314)
H22: at (-0.501, 2.558, 1.419)
H23: at (-2.471, 1.891, -0.834)
H24: at (-2.846, 2.679, 0.795)
H25: at (0.724, -1.698, -1.267)
H26: at (-1.060, -3.424, -1.115)
H27: at (-1.655, -2.672, 0.432)
H28: at (-1.490, -1.252, -2.321)
H29: at (-2.092, -0.526, -0.762)

Bonds of each atom but hydrogen, with their lengths:
C1: C2 1.333, H15 1.080, H16 1.080
C2: C1 1.333, C3 1.506, H17 1.087
C3: C2 1.506, C4 1.534, C12 1.506, H18 1.097
C4: C3 1.534, C5 1.531, H19 1.093, H20 1.091
C5: C4 1.531, C6 1.502, C8 1.515, H21 1.091
C6: C5 1.502, C7 1.329, H22 1.085
C7: C6 1.329, H23 1.083, H24 1.080
C8: C5 1.515, F9 1.340, F10 1.341, F11 1.336
F9: C8 1.340
F10: C8 1.341
F11: C8 1.336
C12: C3 1.506, C13 1.500, C14 1.506, H25 1.084
C13: C12 1.500, C14 1.501, H26 1.080, H27 1.080
C14: C12 1.506, C13 1.501, H28 1.080, H29 1.080

Double bonds: C1=C2, C6=C7

C3 [C@@H]: H18, C4, C12 clockwise seen from C2
C5 [C@@H]: H21, C6, C8 clockwise seen from C4

SMILES: C=C[C@@H](C[C@@H](C=C)C(F)(F)F)C1CC1